**Conformers, calculated (gas phase, atoms numbered as in the SMILES, hydrogens last, machine-learned potential, ±0.4 kJ/mol)**

CO[C@@H]1[C@@H](F)OC[C@@H]2NC[C@@H](C(=O)O)[C@]21C(N)=O:

conformer: shape | energy above the lowest (kJ/mol)
1: C1-O2-C3-C4 -79°; C10-C11-C12-O13 60°; C11-C12-O14-H31 179°; C11-C15-C16-N17 100°; C15-C16-N17-H32 -178°; hydrogen bond N9-H···O18 2.17 Å; hydrogen bond N17-H···O2 1.93 Å | 0.00
2: C1-O2-C3-C4 -91°; C10-C11-C12-O13 64°; C11-C12-O14-H31 178°; C11-C15-C16-N17 92°; C15-C16-N17-H32 -177°; O2 on C3 equatorial; F5 on C4 equatorial; N9 on C8 equatorial; C11 on C15 equatorial; C16 on C15 axial; hydrogen bond N9-H···O18 2.12 Å; hydrogen bond N17-H···O2 1.91 Å | 1.91
3: C1-O2-C3-C4 -165°; C10-C11-C12-O13 -118°; C11-C12-O14-H31 -177°; C11-C15-C16-N17 109°; C15-C16-N17-H32 177°; hydrogen bond N9-H···O18 2.09 Å; hydrogen bond N17-H···O2 1.88 Å | 12.82

CO[C@@H]1[C@@](N)(C#CS)[C@]1(CO)Sc1cc(C(=O)OCCO)no1:

1: C1-O2-C3-C4 -88°; C3-C4-N5-H28 -153°; C4-C9-C10-O11 147°; C9-C10-O11-H33 72°; C4-C9-S12-C13 -138° | 0.00
2: C1-O2-C3-C4 156°; C3-C4-N5-H28 125°; C4-C9-C10-O11 151°; C9-C10-O11-H33 66°; C4-C9-S12-C13 63°; hydrogen bond N5-H···O2 2.23 Å; hydrogen bond O21-H···O17 1.93 Å | 1.93
3: C1-O2-C3-C4 -86°; C3-C4-N5-H28 -34°; C4-C9-C10-O11 -81°; C9-C10-O11-H33 -62°; C4-C9-S12-C13 -145°; hydrogen bond O21-H···O17 1.95 Å | 6.53
4: C1-O2-C3-C4 -87°; C3-C4-N5-H28 -34°; C4-C9-C10-O11 -82°; C9-C10-O11-H33 -60°; C4-C9-S12-C13 -143° | 10.16

CO[C@@H]1[C@](CO)(Sc2cc(C(=O)OCCO)no2)[C@]1(N)C#CS:

1: C1-O2-C3-C4 155°; C3-C4-C5-O6 19°; C4-C5-O6-H30 59°; C3-C4-S7-C8 -124°; C4-S7-C8-C9 143°; hydrogen bond O6-H···N20 2.01 Å | 0.00
2: C1-O2-C3-C4 155°; C3-C4-C5-O6 21°; C4-C5-O6-H30 56°; C3-C4-S7-C8 -125°; C4-S7-C8-C9 -39°; hydrogen bond O6-H···N20 1.99 Å; hydrogen bond O16-H···O12 2.19 Å | 8.07
3: C1-O2-C3-C4 155°; C3-C4-C5-O6 17°; C4-C5-O6-H30 59°; C3-C4-S7-C8 80°; C4-S7-C8-C9 -52°; hydrogen bond O6-H···N20 2.02 Å; hydrogen bond O16-H···O12 1.94 Å | 14.39
4: C1-O2-C3-C4 -86°; C3-C4-C5-O6 -85°; C4-C5-O6-H30 -66°; C3-C4-S7-C8 -126°; C4-S7-C8-C9 155°; hydrogen bond O16-H···O12 2.17 Å | 18.41
5: C1-O2-C3-C4 156°; C3-C4-C5-O6 15°; C4-C5-O6-H30 60°; C3-C4-S7-C8 78°; C4-S7-C8-C9 -19°; hydrogen bond O6-H···N20 2.03 Å | 20.71

CO[C@@H]1[C@](N)(C#CS)[C@@]1(CO)Sc1cc(C(=O)OCCO)no1:

1: C1-O2-C3-C4 160°; C3-C4-N5-H28 -82°; C4-C9-C10-O11 -156°; C9-C10-O11-H33 -60°; C4-C9-S12-C13 -71° | 0.00
2: C1-O2-C3-C4 157°; C3-C4-N5-H28 162°; C4-C9-C10-O11 71°; C9-C10-O11-H33 -74°; C4-C9-S12-C13 162° | 6.76
3: C1-O2-C3-C4 -83°; C3-C4-N5-H28 -96°; C4-C9-C10-O11 -137°; C9-C10-O11-H33 68°; C4-C9-S12-C13 -68°; hydrogen bond O11-H···O2 2.23 Å; hydrogen bond O21-H···O17 1.94 Å | 11.73
4: C1-O2-C3-C4 -82°; C3-C4-N5-H28 150°; C4-C9-C10-O11 -156°; C9-C10-O11-H33 -55°; C4-C9-S12-C13 -81° | 12.62
5: C1-O2-C3-C4 -83°; C3-C4-N5-H28 -90°; C4-C9-C10-O11 86°; C9-C10-O11-H33 66°; C4-C9-S12-C13 125° | 19.99

CO[C@H]1[C@](CO)(Sc2cc(C(=O)OCCO)no2)[C@]1(N)C#CS:

1: C1-O2-C3-C4 88°; C3-C4-C5-O6 -89°; C4-C5-O6-H30 -62°; C3-C4-S7-C8 -126°; C4-S7-C8-C9 153° | 0.00
2: C1-O2-C3-C4 -161°; C3-C4-C5-O6 142°; C4-C5-O6-H30 58°; C3-C4-S7-C8 86°; C4-S7-C8-C9 132°; hydrogen bond O16-H···O12 1.94 Å; hydrogen bond N20-H···O2 2.28 Å | 7.43
3: C1-O2-C3-C4 85°; C3-C4-C5-O6 133°; C4-C5-O6-H30 -65°; C3-C4-S7-C8 -152°; C4-S7-C8-C9 -121°; hydrogen bond O6-H···N20 2.20 Å; hydrogen bond O16-H···O12 1.94 Å | 8.53
4: C1-O2-C3-C4 88°; C3-C4-C5-O6 138°; C4-C5-O6-H30 65°; C3-C4-S7-C8 72°; C4-S7-C8-C9 -164°; hydrogen bond O16-H···O12 2.20 Å; hydrogen bond N20-H···O2 2.22 Å | 9.24
5: C1-O2-C3-C4 -158°; C3-C4-C5-O6 -73°; C4-C5-O6-H30 67°; C3-C4-S7-C8 77°; C4-S7-C8-C9 132°; hydrogen bond O16-H···O12 2.02 Å | 12.88

CO[C@@H]1[C@@H](N)[C@@H](N(C)C)C[C@H]1S(=O)(=O)Cc1nnnn1/C=N\O:

1: C1-O2-C3-C4 -166°; C3-C4-N5-H29 -74°; C4-C6-N7-C8 -67°; C10-C11-S12-O13 -174°; C11-S12-C15-C16 97°; hydrogen bond O23-H···N19 1.82 Å | 0.00
2: C1-O2-C3-C4 -82°; C3-C4-N5-H29 149°; C4-C6-N7-C8 -64°; C10-C11-S12-O13 55°; C11-S12-C15-C16 -63° | 1.67
3: C1-O2-C3-C4 -80°; C3-C4-N5-H29 37°; C4-C6-N7-C8 -66°; C10-C11-S12-O13 163°; C11-S12-C15-C16 73°; hydrogen bond N5-H···N17 2.25 Å | 13.65
4: C1-O2-C3-C4 -166°; C3-C4-N5-H29 160°; C4-C6-N7-C8 -66°; C10-C11-S12-O13 176°; C11-S12-C15-C16 64° | 13.82
5: C1-O2-C3-C4 -85°; C3-C4-N5-H29 155°; C4-C6-N7-C8 171°; C10-C11-S12-O13 -179°; C11-S12-C15-C16 -173°; hydrogen bond O23-H···N19 1.82 Å | 17.74